**Conformers, computed (gas phase, atoms numbered as in the SMILES, hydrogens last, machine-learned potential, ±0.4 kJ/mol)**

**OB(O)[C@@H]1C[N@@]1CCl**

conformer	shape	ΔE (kJ/mol)
1	H9-O1-B2-O3 -177°; O1-B2-O3-H10 0°; O1-B2-C4-C5 60°; C5-N6-C7-Cl8 35°; hydrogen bond O1-H···N6 2.26 Å	0.0
2	H9-O1-B2-O3 -179°; O1-B2-O3-H10 -177°; O1-B2-C4-C5 -118°; C5-N6-C7-Cl8 36°; hydrogen bond O3-H···N6 2.25 Å	8.7
3	H9-O1-B2-O3 -1°; O1-B2-O3-H10 -3°; O1-B2-C4-C5 -154°; C5-N6-C7-Cl8 34°	25.5
4	H9-O1-B2-O3 -4°; O1-B2-O3-H10 0°; O1-B2-C4-C5 23°; C5-N6-C7-Cl8 152°	36.5

**Br[C@@H]1C[C@@H]1[C@@H]1CO1**

conformer	shape	ΔE (kJ/mol)
1	C3-C4-C5-C6 64°	0.0
2	C3-C4-C5-C6 172°	0.2
3	C3-C4-C5-C6 -59°	16.3

**Br[C@@H]1C[C@@H]1[C@H]1CO1**

conformer	shape	ΔE (kJ/mol)
1	C3-C4-C5-C6 120°	0.0
2	C3-C4-C5-C6 0°	2.1

**Br[C@@H]1C[C@H]1[C@@H]1CO1**

conformer	shape	ΔE (kJ/mol)
1	C3-C4-C5-C6 116°	0.0
2	C3-C4-C5-C6 -123°	6.0
3	C3-C4-C5-C6 12°	7.3

**Br[C@@H]1C[C@H]1[C@H]1CO1**

conformer	shape	ΔE (kJ/mol)
1	C3-C4-C5-C6 -46°	0.0
2	C3-C4-C5-C6 -169°	6.0
3	C3-C4-C5-C6 57°	9.3